Computed enthalpies of homolysis of Sc1cccc(-c2ccccc2)c1Cl (isolated molecules, 298.15 K, machine-learned potential, ±0.6 kcal/mol)

| bond | radicals formed | enthalpy of homolysis (kcal/mol) |
| --- | --- | --- |
| S-H | [S]c1cccc(-c2ccccc2)c1Cl + hydrogen atom ([H]) | 82.4 |
| C-S | sulfanyl radical ([SH]) + Clc1[c]cccc1-c1ccccc1 | 88.8 |
| C-Cl | Sc1[c]c(-c2ccccc2)ccc1 + chlorine atom ([Cl]) | 94.7 |
| C-H | Sc1cccc(-c2c[c]ccc2)c1Cl + hydrogen atom ([H]) | 112.7 |
| C-H | Sc1cccc(-c2[c]cccc2)c1Cl + hydrogen atom ([H]) | 112.8 |
| C-H | Sc1cccc(-c2cc[c]cc2)c1Cl + hydrogen atom ([H]) | 112.9 |
| C-H | Sc1c[c]cc(-c2ccccc2)c1Cl + hydrogen atom ([H]) | 113.2 |
| C-H | Sc1[c]ccc(-c2ccccc2)c1Cl + hydrogen atom ([H]) | 113.4 |
| C-H | Sc1cc[c]c(-c2ccccc2)c1Cl + hydrogen atom ([H]) | 113.6 |
| C-C | Sc1ccc[c]c1Cl + phenyl radical ([c]1ccccc1) | 117.2 |